Isomers, calculated (gas phase, 298.15 K)

C14H17FN2O5 (±1.3 kJ/mol):

{"isomer": "CO[C@@H](N)c1cc(O)c(Oc2cc([C@H](C)F)co2)cc1NO", "enthalpy_above_the_lowest_of_these_kj_per_mol": 0}
{"isomer": "CO[C@@H](N)c1cc(O)c(Oc2cc([C@@H](C)F)co2)cc1NO", "enthalpy_above_the_lowest_of_these_kj_per_mol": 1}

C8H10N2O2 (±0.9 kJ/mol):

{"isomer": "CC#CCC(=O)/N=C\\NC(C)=O", "enthalpy_above_the_lowest_of_these_kj_per_mol": 0}
{"isomer": "CC#CCC(=O)/N=C/NC(C)=O", "enthalpy_above_the_lowest_of_these_kj_per_mol": 8}

C14H23N2O4PS (±4 kJ/mol):

{"isomer": "CNc1cc([P@@](C)CC(C)(C)CC(=O)O)cc(S(N)(=O)=O)c1", "enthalpy_above_the_lowest_of_these_kj_per_mol": 0}
{"isomer": "C[C@@H]1C[C@@H]1S(=O)(=O)C[P@@](C)[C@]1(O)c2ocnc2C[C@H]1N(C)C", "enthalpy_above_the_lowest_of_these_kj_per_mol": 286}

C5H5NO2S (±1.7 kJ/mol):

{"isomer": "N#CC1=CCCS1(=O)=O", "enthalpy_above_the_lowest_of_these_kj_per_mol": 94}
{"isomer": "C[S@@](=O)CC(=C=O)C#N", "enthalpy_above_the_lowest_of_these_kj_per_mol": 154}
{"isomer": "CC#CC(=S)C[N+](=O)[O-]", "enthalpy_above_the_lowest_of_these_kj_per_mol": 438}
{"isomer": "N#CC(=S)CCC(=O)O", "enthalpy_above_the_lowest_of_these_kj_per_mol": 0}
{"isomer": "COC(=O)CC(=S)C#N", "enthalpy_above_the_lowest_of_these_kj_per_mol": 59}
{"isomer": "C=C[C@@H](SC#N)C(=O)O", "enthalpy_above_the_lowest_of_these_kj_per_mol": 34}
{"isomer": "CS(=O)(=O)[C@@H]1C=C1C#N", "enthalpy_above_the_lowest_of_these_kj_per_mol": 275}
{"isomer": "N#CCCC(=S)C(=O)O", "enthalpy_above_the_lowest_of_these_kj_per_mol": 1}